# Computed geometry (isolated molecules, Å, at the energy minimum)

25
C11H8N4OS
N -3.093 1.105 2.907
H 0.054 -3.184 1.458
S -1.638 1.803 3.126
C 1.960 -2.580 0.628
C -1.755 0.693 -0.552
C 1.855 -0.561 -0.651
C 1.567 1.463 -1.900
C 2.604 -1.642 -0.131
C 2.396 0.475 -1.450
H -2.242 -0.260 -0.768
H -4.009 0.208 1.264
C -1.952 0.991 0.914
H 3.448 0.480 -1.699
C -3.132 0.705 1.651
C -0.281 0.570 -0.869
C 0.572 -2.443 0.862
N 0.237 1.511 -1.614
H 2.490 -3.423 1.048
N -0.158 -1.457 0.395
H -1.620 2.207 -1.704
C 0.480 -0.518 -0.354
H 1.941 2.268 -2.516
H 3.663 -1.712 -0.338
O -2.356 1.694 -1.336
N -1.029 1.609 1.630

Structure: O[C@H](c1cnsn1)c1nccc2cccnc12